**Computed electron affinities of radicals (isolated molecules, 298.15 K, machine-learned potential, ±0.02 eV)**

radical,anion,electron affinity (eV)
[CH2]C(=O)NCC(CC=O)C(C)C,[CH2-]C(=O)NCC(CC=O)C(C)C,1.757
[CH2]C(=O)NCC(C)CC=O,[CH2-]C(=O)NCC(C)CC=O,1.780
[CH2]C(=O)NCCCC=O,[CH2-]C(=O)NCCCC=O,1.791
CC(=O)NCC[CH]C=O,CC(=O)NCC[CH-]C=O,2.504
CC(=O)NCC(C)[CH]C=O,CC(=O)NCC(C)[CH-]C=O,2.542
CC(=O)NCC([CH]C=O)C(C)C,CC(=O)NCC([CH-]C=O)C(C)C,2.596
CC(=O)[N]CCCC=O,CC(=O)[N-]CCCC=O,2.871
CC(=O)[N]CC(C)CC=O,CC(=O)[N-]CC(C)CC=O,2.911
CC(=O)[N]CC(CC=O)C(C)C,CC(=O)[N-]CC(CC=O)C(C)C,2.968